Geometry, calculated (gas phase, Å, at the energy minimum)

20
C8H9NO2
C 1.0854 1.0052 -2.2171
C -1.0370 1.7958 -2.0236
C 0.3843 -0.0830 2.0195
C -0.0896 -2.0531 0.5396
H -0.6550 -2.5153 -0.2874
H 1.4442 -0.1048 1.7524
C 0.9485 0.2085 -1.0871
C -1.2725 1.0364 -0.8836
O 0.1394 -0.8014 3.2070
C -0.4419 -0.6153 0.8493
H -1.4995 -0.6040 1.1307
N 0.1176 1.7923 -2.6930
C -0.2600 0.2183 -0.3933
H 2.0164 1.0105 -2.7687
H 1.7743 -0.4094 -0.7596
H 0.1073 0.9519 2.2111
O 0.7593 -2.6811 1.1284
H -1.8140 2.4364 -2.4201
H 0.5259 -1.6728 3.0837
H -2.2329 1.0848 -0.3882
SMILES: O=C[C@@H](CO)c1ccncc1

17
C5H5F3O4
F -2.3912 -2.0360 -0.6673
F -3.0972 -0.8815 0.9955
C 1.7944 0.5492 0.9506
O 1.8679 -0.1747 1.9040
C 0.6391 0.5948 -0.0229
O -1.6023 0.0249 -0.3792
H 3.4692 1.3286 1.2446
H -0.1745 -1.3866 0.1470
C 1.1655 0.3050 -1.4277
H 1.7807 1.0988 -1.8765
H -0.6665 -0.2758 1.4498
C -2.6580 -0.7919 -0.2661
H 0.2612 1.6205 -0.0251
C -0.4525 -0.3632 0.3878
O 0.9432 -0.7266 -2.0026
F -3.6338 -0.3103 -1.0130
O 2.7549 1.4248 0.6012
SMILES: O=C[C@@H](COC(F)(F)F)C(=O)O

19
C6H7F3O3
C 1.4987 0.3086 -1.8435
H 1.3363 1.3702 -1.7118
C 0.4994 -0.6208 -1.3320
O -2.6448 -1.5610 -0.2924
H -2.0575 -1.0894 -2.1604
C -0.7531 -0.1278 -0.6496
F -0.3474 1.3165 3.1993
C -1.9180 -0.9940 -1.0718
H -1.5555 0.1905 1.3241
F 1.6415 1.8831 2.5915
H -0.9495 0.8838 -1.0182
C 0.7074 0.9592 2.4600
H 0.8174 -1.6227 -1.0586
O 0.5787 -0.3421 -2.7292
C -0.6216 -0.1104 0.8559
F 1.1701 -0.1833 2.9804
O 0.4097 0.8453 1.1603
H 2.5260 -0.0144 -1.9402
H -0.3379 -1.0912 1.2362
SMILES: O=C[C@@H](COC(F)(F)F)[C@@H]1CO1

19
C6H7F3O3
C 1.3365 -2.5433 -0.1482
H 0.2222 1.8801 -0.8106
C -1.0926 2.1895 1.4521
H 1.1328 -0.2642 -1.4808
O -1.6056 -1.4694 -1.6814
C 0.2822 -0.2826 -0.7900
F -0.0976 2.3871 2.3209
C -0.9640 -0.4519 -1.6322
C 0.2673 1.0616 -0.0917
C 0.4727 -1.4168 0.1758
H -0.3250 -1.5663 0.8924
H 1.1664 -3.4977 0.3304
O 1.7900 -1.5011 0.7259
H 1.8251 -2.5727 -1.1141
H -1.2533 0.4331 -2.2277
H 1.1480 1.1712 0.5384
F -2.2198 2.0706 2.1251
F -1.1651 3.2917 0.6961
O -0.9201 1.0810 0.7193
SMILES: O=C[C@@H](COC(F)(F)F)[C@H]1CO1

24
C10H9F3O2
H -1.0670 0.8710 -1.5011
C -0.2075 1.4360 -1.1439
F -1.6056 3.7878 -0.8720
C 0.5909 -0.5919 0.1277
H 2.3845 -0.7288 -1.9860
F -2.7399 2.1010 -0.1883
C 0.7078 -1.5957 2.3213
H -0.3931 -3.4192 2.5853
H -0.6092 -1.6529 -1.3075
C 1.0626 -0.5824 1.4377
H 1.6987 0.2276 1.7690
C 1.4899 -0.0957 -2.1127
H -1.2331 -3.4513 0.2567
C -1.6470 2.8305 0.0630
H 0.0674 2.1779 -1.8908
C 0.9551 0.5141 -0.8375
O 0.9827 0.0579 -3.1970
C -0.5919 -2.6484 0.5915
O -0.5323 2.0929 0.0920
C -0.2383 -1.6336 -0.2897
C -0.1188 -2.6308 1.8993
H 1.7658 1.1019 -0.3963
H 1.0740 -1.5749 3.3377
F -1.7957 3.4071 1.2417
SMILES: O=C[C@@H](COC(F)(F)F)c1ccccc1

25
C10H9F3O3
C -3.0594 -0.6342 2.0654
C 1.0721 2.7068 -2.1994
F -0.2125 2.5292 -2.5038
H -2.7716 0.5395 0.2791
H 0.7781 0.3119 -2.4701
O 3.1523 -1.1378 -2.1909
C 2.8595 0.0216 -2.0574
H 3.5789 0.8383 -2.2300
H 0.5954 -1.7800 1.5550
H -0.6983 -2.6127 3.4627
C -2.3378 -0.1528 0.9862
C -0.4226 -1.4483 1.6891
H -3.0389 -1.8949 3.8101
F 1.2337 3.9304 -1.7404
O -0.3881 -0.0330 -0.2924
H 1.5458 -0.0410 0.4411
C -2.4752 -1.5225 2.9675
F 1.7565 2.5882 -3.3480
H 1.1420 -1.3910 -0.6504
C -1.1629 -1.9229 2.7725
C 0.9793 -0.3304 -0.4486
H -4.0815 -0.3127 2.2058
C 1.4661 0.4624 -1.6362
O 1.5063 1.8459 -1.2669
C -1.0171 -0.5600 0.8001
SMILES: O=C[C@@H](COc1ccccc1)OC(F)(F)F